Conformers, computed (gas phase, atoms numbered as in the SMILES, hydrogens last, machine-learned potential, ±0.1 kcal/mol)

**C=C[C@@H](NC(C)=O)S/C=C\O**

{"conformer": "1", "shape": "C1-C2-C3-N4 125°; C2-C3-N4-C5 -166°; C3-N4-C5-C6 -177°; C2-C3-S8-C9 90°; C3-S8-C9-C10 72°; hydrogen bond O11-H···O7 1.86 Å", "relative_energy_kcal_per_mol": 0.00}
{"conformer": "2", "shape": "C1-C2-C3-N4 7°; C2-C3-N4-C5 -140°; C3-N4-C5-C6 -168°; C2-C3-S8-C9 180°; C3-S8-C9-C10 104°", "relative_energy_kcal_per_mol": 1.56}
{"conformer": "3", "shape": "C1-C2-C3-N4 2°; C2-C3-N4-C5 72°; C3-N4-C5-C6 171°; C2-C3-S8-C9 176°; C3-S8-C9-C10 99°; hydrogen bond O11-H···O7 2.24 Å", "relative_energy_kcal_per_mol": 4.05}
{"conformer": "4", "shape": "C1-C2-C3-N4 133°; C2-C3-N4-C5 -157°; C3-N4-C5-C6 11°; C2-C3-S8-C9 66°; C3-S8-C9-C10 104°", "relative_energy_kcal_per_mol": 5.18}
{"conformer": "5", "shape": "C1-C2-C3-N4 123°; C2-C3-N4-C5 -89°; C3-N4-C5-C6 -11°; C2-C3-S8-C9 -67°; C3-S8-C9-C10 97°", "relative_energy_kcal_per_mol": 6.55}

**O=C(O)C[C@@H]1C[C@@H]1/C=C/[SiH3]**

{"conformer": "1", "shape": "O1-C2-O3-H11 -1°; O1-C2-C4-C5 -7°; C2-C4-C5-C6 149°; C6-C7-C8-C9 12°", "relative_energy_kcal_per_mol": 0.00}
{"conformer": "2", "shape": "O1-C2-O3-H11 1°; O1-C2-C4-C5 17°; C2-C4-C5-C6 152°; C6-C7-C8-C9 152°", "relative_energy_kcal_per_mol": 0.00}
{"conformer": "3", "shape": "O1-C2-O3-H11 -1°; O1-C2-C4-C5 -10°; C2-C4-C5-C6 -92°; C6-C7-C8-C9 150°", "relative_energy_kcal_per_mol": 0.21}
{"conformer": "4", "shape": "O1-C2-O3-H11 0°; O1-C2-C4-C5 -4°; C2-C4-C5-C6 -84°; C6-C7-C8-C9 14°", "relative_energy_kcal_per_mol": 0.80}

**O=C(O)C[C@@H]1C[C@@H]1/C=C\[SiH3]**

{"conformer": "1", "shape": "O1-C2-O3-H11 0°; O1-C2-C4-C5 10°; C2-C4-C5-C6 147°; C6-C7-C8-C9 -178°", "relative_energy_kcal_per_mol": 0.00}
{"conformer": "2", "shape": "O1-C2-O3-H11 -1°; O1-C2-C4-C5 -13°; C2-C4-C5-C6 -94°; C6-C7-C8-C9 151°", "relative_energy_kcal_per_mol": 0.50}
{"conformer": "3", "shape": "O1-C2-O3-H11 -1°; O1-C2-C4-C5 -7°; C2-C4-C5-C6 152°; C6-C7-C8-C9 39°", "relative_energy_kcal_per_mol": 0.72}
{"conformer": "4", "shape": "O1-C2-O3-H11 1°; O1-C2-C4-C5 -144°; C2-C4-C5-C6 140°; C6-C7-C8-C9 157°", "relative_energy_kcal_per_mol": 0.75}

**O=C(O)C[C@@H]1C[C@H]1/C=C/[SiH3]**

{"conformer": "1", "shape": "O1-C2-O3-H11 1°; O1-C2-C4-C5 13°; C2-C4-C5-C6 158°; C6-C7-C8-C9 -145°", "relative_energy_kcal_per_mol": 0.00}
{"conformer": "2", "shape": "O1-C2-O3-H11 0°; O1-C2-C4-C5 -2°; C2-C4-C5-C6 151°; C6-C7-C8-C9 -16°", "relative_energy_kcal_per_mol": 0.96}
{"conformer": "3", "shape": "O1-C2-O3-H11 0°; O1-C2-C4-C5 10°; C2-C4-C5-C6 158°; C6-C7-C8-C9 99°", "relative_energy_kcal_per_mol": 1.06}
{"conformer": "4", "shape": "O1-C2-O3-H11 -1°; O1-C2-C4-C5 -8°; C2-C4-C5-C6 -87°; C6-C7-C8-C9 22°", "relative_energy_kcal_per_mol": 1.34}
{"conformer": "5", "shape": "O1-C2-O3-H11 -1°; O1-C2-C4-C5 -11°; C2-C4-C5-C6 -87°; C6-C7-C8-C9 -10°", "relative_energy_kcal_per_mol": 1.37}

**O=C(O)C[C@@H]1C[C@H]1/C=C\[SiH3]**

{"conformer": "1", "shape": "O1-C2-O3-H11 0°; O1-C2-C4-C5 6°; C2-C4-C5-C6 156°; C6-C7-C8-C9 -146°", "relative_energy_kcal_per_mol": 0.00}
{"conformer": "2", "shape": "O1-C2-O3-H11 1°; O1-C2-C4-C5 -110°; C2-C4-C5-C6 145°; C6-C7-C8-C9 -149°", "relative_energy_kcal_per_mol": 0.33}
{"conformer": "3", "shape": "O1-C2-O3-H11 0°; O1-C2-C4-C5 2°; C2-C4-C5-C6 152°; C6-C7-C8-C9 -43°", "relative_energy_kcal_per_mol": 1.47}
{"conformer": "4", "shape": "O1-C2-O3-H11 -1°; O1-C2-C4-C5 -9°; C2-C4-C5-C6 -88°; C6-C7-C8-C9 150°", "relative_energy_kcal_per_mol": 2.39}

**Cc1ccc(C[C@@H](C=O)C(=O)O)cc1**

{"conformer": "1", "shape": "C4-C5-C6-C7 94°; C5-C6-C7-C8 -63°; C6-C7-C8-O9 127°; C6-C7-C10-O11 54°; C7-C10-O12-H24 1°; hydrogen bond O12-H···O9 1.74 Å", "relative_energy_kcal_per_mol": 0.00}
{"conformer": "2", "shape": "C4-C5-C6-C7 84°; C5-C6-C7-C8 77°; C6-C7-C8-O9 12°; C6-C7-C10-O11 -3°; C7-C10-O12-H24 179°", "relative_energy_kcal_per_mol": 0.10}
{"conformer": "3", "shape": "C4-C5-C6-C7 95°; C5-C6-C7-C8 167°; C6-C7-C8-O9 122°; C6-C7-C10-O11 -29°; C7-C10-O12-H24 176°", "relative_energy_kcal_per_mol": 0.11}
{"conformer": "4", "shape": "C4-C5-C6-C7 92°; C5-C6-C7-C8 -54°; C6-C7-C8-O9 -92°; C6-C7-C10-O11 29°; C7-C10-O12-H24 -177°", "relative_energy_kcal_per_mol": 0.68}
{"conformer": "5", "shape": "C4-C5-C6-C7 74°; C5-C6-C7-C8 58°; C6-C7-C8-O9 103°; C6-C7-C10-O11 74°; C7-C10-O12-H24 -8°; hydrogen bond O12-H···O9 1.75 Å", "relative_energy_kcal_per_mol": 0.73}